# Computed bond strengths (isolated molecules, 298.15 K, from a machine-learned potential, ±0.5 kcal/mol)

## O=C=C(CS)CC(=O)O

bond: radicals formed | bond dissociation enthalpy (kcal/mol)
C-C: O=C=[C]CC(=O)O + [CH2]S | 85.0
C-S: [CH2]C(=C=O)CC(=O)O + [SH] (sulfanyl radical) | 65.2
C-C: O=C=[C]CS + [CH2]C(=O)O | 86.9
C-C: [CH2]C(=C=O)CS + O=[C]O | 82.1
C-O: O=[C]CC(=C=O)CS + [OH] (hydroxyl radical) | 109.0
C-H: O=C=C([CH]S)CC(=O)O + [H] (hydrogen atom) | 87.9
S-H: O=C=C(C[S])CC(=O)O + [H] (hydrogen atom) | 87.5
C-H: O=C=C([CH]C(=O)O)CS + [H] (hydrogen atom) | 82.2
O-H: [O]C(=O)CC(=C=O)CS + [H] (hydrogen atom) | 109.9

## O=C=C(C[N+](=O)[O-])C1CCC1

C-C: O=C=[C]C1CCC1 + [CH2][N+](=O)[O-] | 89.4
C-C: O=C=[C]C[N+](=O)[O-] + [CH]1CCC1 | 93.5
C-H: O=C=C([CH][N+](=O)[O-])C1CCC1 + [H] (hydrogen atom) | 86.1
C-H: O=C=C(C[N+](=O)[O-])[C]1CCC1 + [H] (hydrogen atom) | 90.6
C-H: O=C=C(C[N+](=O)[O-])C1[CH]CC1 + [H] (hydrogen atom) | 101.3
C-H: O=C=C(C[N+](=O)[O-])C1C[CH]C1 + [H] (hydrogen atom) | 100.8
C-N: [CH2]C(=C=O)C1CCC1 + O=[N+][O-] | 49.9

## O=C=C(Cc1ccc(C(F)(F)F)cc1)C1CCC1

C-C: O=C=[C]C1CCC1 + [CH2]c1ccc(C(F)(F)F)cc1 | 77.5
C-C: [CH2]C(=C=O)C1CCC1 + FC(F)(F)c1cc[c]cc1 | 92.6
C-C: O=C=C(Cc1cc[c]cc1)C1CCC1 + F[C](F)F | 110.9
C-F: O=C=C(Cc1ccc([C](F)F)cc1)C1CCC1 + [F] (fluorine atom) | 119.3
C-C: O=C=[C]Cc1ccc(C(F)(F)F)cc1 + [CH]1CCC1 | 93.0
C-H: O=C=C([CH]c1ccc(C(F)(F)F)cc1)C1CCC1 + [H] (hydrogen atom) | 81.0
C-H: O=C=C(Cc1[c]cc(C(F)(F)F)cc1)C1CCC1 + [H] (hydrogen atom) | 113.3
C-H: O=C=C(Cc1c[c]c(C(F)(F)F)cc1)C1CCC1 + [H] (hydrogen atom) | 114.0
C-H: O=C=C(Cc1ccc(C(F)(F)F)cc1)[C]1CCC1 + [H] (hydrogen atom) | 89.5
C-H: O=C=C(Cc1ccc(C(F)(F)F)cc1)C1[CH]CC1 + [H] (hydrogen atom) | 100.5
C-H: O=C=C(Cc1ccc(C(F)(F)F)cc1)C1C[CH]C1 + [H] (hydrogen atom) | 100.5

## O=C=C(Cc1ccccc1)C1CC1

C-C: O=C=[C]C1CC1 + [CH2]c1ccccc1 (benzyl radical) | 74.0
C-C: [CH2]C(=C=O)C1CC1 + [c]1ccccc1 (phenyl radical) | 91.9
C-C: O=C=[C]Cc1ccccc1 + [CH]1CC1 | 100.4
C-H: O=C=C([CH]c1ccccc1)C1CC1 + [H] (hydrogen atom) | 81.1
C-H: O=C=C(Cc1[c]cccc1)C1CC1 + [H] (hydrogen atom) | 112.7
C-H: O=C=C(Cc1c[c]ccc1)C1CC1 + [H] (hydrogen atom) | 112.5
C-H: O=C=C(Cc1cc[c]cc1)C1CC1 + [H] (hydrogen atom) | 112.9
C-H: O=C=C(Cc1ccccc1)[C]1CC1 + [H] (hydrogen atom) | 98.5
C-H: O=C=C(Cc1ccccc1)C1[CH]C1 + [H] (hydrogen atom) | 108.9